Bond dissociation enthalpies, calculated (isolated molecules, 298.15 K, ±0.5 kcal/mol)

CC(C)N1CCOC(C2CC2)C1

bond,radicals formed,bond dissociation enthalpy (kcal/mol)
C-H,CC(C)N1CCOC(C2[CH]C2)C1 + [H],109.0
C-H,CC(C)N1CCOC([C]2CC2)C1 + [H],107.8
C-H,[CH2]C(C)N1CCOC(C2CC2)C1 + [H],101.7
C-C,CC(C)N1C[CH]OCC1 + [CH]1CC1,98.1
C-H,CC(C)N1C[CH]OC(C2CC2)C1 + [H],97.1
C-H,CC(C)N1CCO[C](C2CC2)C1 + [H],95.7
C-H,C[C](C)N1CCOC(C2CC2)C1 + [H],92.1
C-H,CC(C)N1[CH]COC(C2CC2)C1 + [H],92.0
C-H,CC(C)N1[CH]C(C2CC2)OCC1 + [H],91.9
C-C,[CH3] + C[CH]N1CCOC(C2CC2)C1,81.3
C-N,C[CH]C + C1COC(C2CC2)C[N]1,78.3

CC(C)N1CCOC(CO)C1

bond,radicals formed,bond dissociation enthalpy (kcal/mol)
O-H,CC(C)N1CCOC(C[O])C1 + [H],106.3
C-H,CC(C)N1C[CH]OC(CO)C1 + [H],101.3
C-H,[CH2]C(C)N1CCOC(CO)C1 + [H],101.3
C-H,CC(C)N1CCO[C](CO)C1 + [H],96.7
C-O,[CH2]C1CN(C(C)C)CCO1 + [OH],96.2
C-H,CC(C)N1CCOC([CH]O)C1 + [H],95.1
C-H,CC(C)N1[CH]C(CO)OCC1 + [H],92.5
C-H,C[C](C)N1CCOC(CO)C1 + [H],92.2
C-H,CC(C)N1[CH]COC(CO)C1 + [H],91.9
C-C,CC(C)N1C[CH]OCC1 + [CH2]O,87.2
C-C,[CH3] + C[CH]N1CCOC(CO)C1,81.4
C-N,C[CH]C + OCC1C[N]CCO1,78.5